Bond lengths and angles (calculated, isolated molecules, atoms numbered as in the SMILES, hydrogens last)

CS(=O)(=O)BCC1CC1:

bond: length (Å)
C1-S2: 1.767
S2=O3: 1.441
S2=O4: 1.454
S2-B5: 1.852
B5-C6: 1.543
C6-C7: 1.529
C7-C8: 1.503
C8-C9: 1.500
C9-C7: 1.515
C1-H10: 1.087
C1-H11: 1.086
C1-H12: 1.088
B5-H13: 1.187
C6-H14: 1.090
C6-H15: 1.089
C7-H16: 1.081
C8-H17: 1.079
C8-H18: 1.079
C9-H19: 1.080
C9-H20: 1.079

angle: value (degrees)
C1-S2-O3: 107.2
C1-S2-O4: 107.6
C1-S2-B5: 110.0
O3-S2-O4: 119.6
O3-S2-B5: 115.5
O4-S2-B5: 96.3
S2-B5-C6: 117.7
B5-C6-C7: 100.0
C6-C7-C8: 119.9
C6-C7-C9: 119.6
C8-C7-C9: 59.6
C7-C8-C9: 60.6
C8-C9-C7: 59.8

CS(=O)(=O)BCCC#N:

bond: length (Å)
C1-S2: 1.766
S2=O3: 1.443
S2=O4: 1.449
S2-B5: 1.856
B5-C6: 1.547
C6-C7: 1.533
C7-C8: 1.463
C8#N9: 1.156
C1-H10: 1.086
C1-H11: 1.087
C1-H12: 1.088
B5-H13: 1.187
C6-H14: 1.099
C6-H15: 1.095
C7-H16: 1.089
C7-H17: 1.089

angle: value (degrees)
C1-S2-O3: 107.5
C1-S2-O4: 107.6
C1-S2-B5: 109.0
O3-S2-O4: 119.8
O3-S2-B5: 110.2
O4-S2-B5: 102.3
S2-B5-C6: 119.0
B5-C6-C7: 118.8
C6-C7-C8: 111.1
C7-C8-N9: 178.2

CS(=O)(=O)BCc1ccc(C#N)cc1:

bond: length (Å)
C1-S2: 1.766
S2=O3: 1.441
S2=O4: 1.454
S2-B5: 1.851
B5-C6: 1.549
C6-C7: 1.519
C7:C8: 1.399
C8:C9: 1.385
C9:C10: 1.397
C10-C11: 1.434
C11#N12: 1.158
C10:C13: 1.395
C13:C14: 1.388
C14:C7: 1.398
C1-H15: 1.087
C1-H16: 1.086
C1-H17: 1.088
B5-H18: 1.185
C6-H19: 1.087
C6-H20: 1.087
C8-H21: 1.082
C9-H22: 1.080
C13-H23: 1.080
C14-H24: 1.081

angle: value (degrees)
C1-S2-O3: 107.5
C1-S2-O4: 107.9
C1-S2-B5: 110.3
O3-S2-O4: 119.5
O3-S2-B5: 115.6
O4-S2-B5: 95.5
S2-B5-C6: 117.1
B5-C6-C7: 96.8
C6-C7-C8: 120.3
C6-C7-C14: 120.5
C8-C7-C14: 119.1
C7-C8-C9: 120.8
C8-C9-C10: 119.6
C9-C10-C11: 119.8

CS(=O)(=O)BCc1ccc([N+](=O)[O-])cc1:

bond: length (Å)
C1-S2: 1.765
S2=O3: 1.454
S2=O4: 1.440
S2-B5: 1.850
B5-C6: 1.551
C6-C7: 1.519
C7:C8: 1.398
C8:C9: 1.389
C9:C10: 1.385
C10-N11: 1.469
N11=O12: 1.222
N11-O13: 1.222
C10:C14: 1.387
C14:C15: 1.386
C15:C7: 1.399
C1-H16: 1.087
C1-H17: 1.088
C1-H18: 1.086
B5-H19: 1.185
C6-H20: 1.087
C6-H21: 1.088
C8-H22: 1.081
C9-H23: 1.079
C14-H24: 1.078
C15-H25: 1.081

angle: value (degrees)
C1-S2-O3: 108.0
C1-S2-O4: 107.4
C1-S2-B5: 110.4
O3-S2-O4: 119.5
O3-S2-B5: 95.4
O4-S2-B5: 115.4
S2-B5-C6: 116.7
B5-C6-C7: 97.8
C6-C7-C8: 120.3
C6-C7-C15: 120.4
C8-C7-C15: 119.3
C7-C8-C9: 120.5
C8-C9-C10: 118.6
C9-C10-N11: 118.9

CS(=O)(=O)CB[C@H]1CO1:

bond: length (Å)
C1-S2: 1.767
S2=O3: 1.432
S2=O4: 1.438
S2-C5: 1.765
C5-B6: 1.578
B6-C7: 1.535
C7-C8: 1.494
C8-O9: 1.408
O9-C7: 1.448
C1-H10: 1.086
C1-H11: 1.086
C1-H12: 1.087
C5-H13: 1.093
C5-H14: 1.090
B6-H15: 1.187
C7-H16: 1.083
C8-H17: 1.084
C8-H18: 1.082

angle: value (degrees)
C1-S2-O3: 108.0
C1-S2-O4: 107.7
C1-S2-C5: 104.4
O3-S2-O4: 119.8
O3-S2-C5: 109.2
O4-S2-C5: 106.8
S2-C5-B6: 109.7
C5-B6-C7: 119.1
B6-C7-C8: 112.7
B6-C7-O9: 118.3
C8-C7-O9: 57.1
C7-C8-O9: 59.8
C8-O9-C7: 63.1

CS(=O)(=O)CBCCO:

bond: length (Å)
C1-S2: 1.766
S2=O3: 1.432
S2=O4: 1.446
S2-C5: 1.765
C5-B6: 1.588
B6-C7: 1.558
C7-C8: 1.513
C8-O9: 1.428
C1-H10: 1.087
C1-H11: 1.086
C1-H12: 1.086
C5-H13: 1.090
C5-H14: 1.089
B6-H15: 1.195
C7-H16: 1.095
C7-H17: 1.097
C8-H18: 1.092
C8-H19: 1.094
O9-H20: 0.958

angle: value (degrees)
C1-S2-O3: 107.9
C1-S2-O4: 107.6
C1-S2-C5: 104.6
O3-S2-O4: 119.4
O3-S2-C5: 111.9
O4-S2-C5: 104.4
S2-C5-B6: 102.4
C5-B6-C7: 123.7
B6-C7-C8: 117.3
C7-C8-O9: 107.5